# Conformers, calculated (isolated molecules, atoms numbered as in the SMILES, hydrogens last, machine-learned potential, ±0.4 kJ/mol)

## OB(O)/C=C/C=C\C=C\c1ccco1

conformer: shape | ΔE (kJ/mol)
1: H15-O1-B2-O3 0°; O1-B2-O3-H16 -180°; O1-B2-C4-C5 1°; C4-C5-C6-C7 -180°; C6-C7-C8-C9 -179° | 0.0
2: H15-O1-B2-O3 0°; O1-B2-O3-H16 -180°; O1-B2-C4-C5 0°; C4-C5-C6-C7 180°; C6-C7-C8-C9 180° | 4.6
3: H15-O1-B2-O3 179°; O1-B2-O3-H16 0°; O1-B2-C4-C5 -2°; C4-C5-C6-C7 -180°; C6-C7-C8-C9 179° | 8.0

## C=CC/C=C/C(=C)c1ccc(C#N)cc1

1: C1-C2-C3-C4 -115°; C2-C3-C4-C5 -118°; C4-C5-C6-C7 168°; C5-C6-C8-C9 -53° | 0.0
2: C1-C2-C3-C4 -118°; C2-C3-C4-C5 12°; C4-C5-C6-C7 170°; C5-C6-C8-C9 -56° | 1.0
3: C1-C2-C3-C4 -120°; C2-C3-C4-C5 122°; C4-C5-C6-C7 -169°; C5-C6-C8-C9 54° | 1.5
4: C1-C2-C3-C4 9°; C2-C3-C4-C5 -117°; C4-C5-C6-C7 178°; C5-C6-C8-C9 -87° | 2.9

## C#Cc1[nH]nc(C(C)(C)C)c1S[C@H]1CCC[C@H](O)C1

1: N5-C6-C7-C8 -119°; C6-C11-S12-C13 119°; C11-S12-C13-C14 174°; C16-C17-O18-H39 -177°; S12 on C13 equatorial; O18 on C17 axial | 0.0
2: N5-C6-C7-C8 120°; C6-C11-S12-C13 -121°; C11-S12-C13-C14 67°; C16-C17-O18-H39 57°; S12 on C13 equatorial; O18 on C17 axial | 0.5
3: N5-C6-C7-C8 -119°; C6-C11-S12-C13 119°; C11-S12-C13-C14 174°; C16-C17-O18-H39 60°; S12 on C13 equatorial; O18 on C17 axial | 1.2
4: N5-C6-C7-C8 0°; C6-C11-S12-C13 -120°; C11-S12-C13-C14 61°; C16-C17-O18-H39 -61°; S12 on C13 equatorial; O18 on C17 axial | 3.5
5: N5-C6-C7-C8 -6°; C6-C11-S12-C13 -93°; C11-S12-C13-C14 169°; C16-C17-O18-H39 -62°; S12 on C13 equatorial; O18 on C17 axial | 5.2

## C#Cc1[nH]nc(C(C)(C)C)c1S[C@H]1CCC[C@@H](O)C1

1: N5-C6-C7-C8 -114°; C6-C11-S12-C13 94°; C11-S12-C13-C14 67°; C16-C17-O18-H39 -56°; S12 on C13 equatorial; O18 on C17 equatorial | 0.0
2: N5-C6-C7-C8 -112°; C6-C11-S12-C13 93°; C11-S12-C13-C14 68°; C16-C17-O18-H39 61°; S12 on C13 equatorial; O18 on C17 equatorial | 0.4
3: N5-C6-C7-C8 8°; C6-C11-S12-C13 93°; C11-S12-C13-C14 64°; C16-C17-O18-H39 65°; S12 on C13 axial; O18 on C17 axial | 1.3
4: N5-C6-C7-C8 -121°; C6-C11-S12-C13 -120°; C11-S12-C13-C14 84°; C16-C17-O18-H39 173°; S12 on C13 axial; O18 on C17 axial | 6.7

## O=C(O)[C@H]1CO[C@H](O)C1

1: O1-C2-O3-H10 0°; O1-C2-C4-C5 -113°; O6-C7-O8-H15 61° | 0.0
2: O1-C2-O3-H10 1°; O1-C2-C4-C5 -100°; O6-C7-O8-H15 58° | 0.1
3: O1-C2-O3-H10 0°; O1-C2-C4-C5 60°; O6-C7-O8-H15 61° | 6.0
4: O1-C2-O3-H10 1°; O1-C2-C4-C5 -108°; O6-C7-O8-H15 -63° | 12.4

## C/C=C\CCc1ccccc1

1: C2-C3-C4-C5 -96°; C3-C4-C5-C6 69°; C4-C5-C6-C7 -95° | 0.0
2: C2-C3-C4-C5 -108°; C3-C4-C5-C6 -178°; C4-C5-C6-C7 -88° | 3.9
3: C2-C3-C4-C5 -109°; C3-C4-C5-C6 -62°; C4-C5-C6-C7 -81° | 4.5
4: C2-C3-C4-C5 -99°; C3-C4-C5-C6 -60°; C4-C5-C6-C7 95° | 4.7